Conformers (calculated, gas phase, atoms numbered as in the SMILES, hydrogens last, ±0.4 kJ/mol):

FC(F)(F)[C@@H]1CN(S)CCO1

| conformer | shape | energy above the lowest (kJ/mol) |
| --- | --- | --- |
| 1 | F1-C2-C5-C6 -59°; C6-N7-S8-H15 -65°; C2 on C5 equatorial; S8 on N7 equatorial | 0.00 |
| 2 | F1-C2-C5-C6 180°; C6-N7-S8-H15 67°; C2 on C5 equatorial; S8 on N7 axial | 9.94 |
| 3 | F1-C2-C5-C6 -60°; C6-N7-S8-H15 116°; C2 on C5 equatorial; S8 on N7 equatorial | 10.30 |
| 4 | F1-C2-C5-C6 -180°; C6-N7-S8-H15 -115°; C2 on C5 equatorial; S8 on N7 axial | 14.72 |

CC(=O)Nc1nc(C#Cc2ccccn2)no1

| conformer | shape | energy above the lowest (kJ/mol) |
| --- | --- | --- |
| 1 | C1-C2-N4-C5 0°; C2-N4-C5-N6 -1° | 0.00 |
| 2 | C1-C2-N4-C5 1°; C2-N4-C5-N6 -1° | 3.01 |
| 3 | C1-C2-N4-C5 0°; C2-N4-C5-N6 178° | 5.67 |
| 4 | C1-C2-N4-C5 -180°; C2-N4-C5-N6 179° | 12.15 |
| 5 | C1-C2-N4-C5 180°; C2-N4-C5-N6 179° | 15.19 |

O/N=C/OB(O)[C@@H]1CCC[C@@H](NO)C1

| conformer | shape | energy above the lowest (kJ/mol) |
| --- | --- | --- |
| 1 | H15-O1-N2-C3 179°; N2-C3-O4-B5 0°; C3-O4-B5-O6 1°; O4-B5-O6-H17 -1°; O4-B5-C7-C8 -39°; B5 on C7 axial; N12 on C11 equatorial; hydrogen bond O6-H···N2 1.89 Å | 0.00 |
| 2 | H15-O1-N2-C3 179°; N2-C3-O4-B5 177°; C3-O4-B5-O6 0°; O4-B5-O6-H17 -180°; O4-B5-C7-C8 -49°; B5 on C7 equatorial; N12 on C11 axial | 12.36 |
| 3 | H15-O1-N2-C3 180°; N2-C3-O4-B5 -2°; C3-O4-B5-O6 1°; O4-B5-O6-H17 -1°; O4-B5-C7-C8 -47°; B5 on C7 axial; N12 on C11 equatorial; hydrogen bond O6-H···N2 1.90 Å | 16.72 |
| 4 | H15-O1-N2-C3 0°; N2-C3-O4-B5 171°; C3-O4-B5-O6 -1°; O4-B5-O6-H17 -179°; O4-B5-C7-C8 143°; B5 on C7 axial; N12 on C11 equatorial | 36.90 |

O/N=C/OB(O)[C@@H]1CCC[C@H](NO)C1

| conformer | shape | energy above the lowest (kJ/mol) |
| --- | --- | --- |
| 1 | H15-O1-N2-C3 -180°; N2-C3-O4-B5 -178°; C3-O4-B5-O6 1°; O4-B5-O6-H17 180°; O4-B5-C7-C8 3°; B5 on C7 equatorial; N12 on C11 equatorial | 0.00 |
| 2 | H15-O1-N2-C3 180°; N2-C3-O4-B5 -180°; C3-O4-B5-O6 -1°; O4-B5-O6-H17 -179°; O4-B5-C7-C8 170° | 17.77 |
| 3 | H15-O1-N2-C3 180°; N2-C3-O4-B5 -180°; C3-O4-B5-O6 0°; O4-B5-O6-H17 -180°; O4-B5-C7-C8 175° | 20.71 |
| 4 | H15-O1-N2-C3 -180°; N2-C3-O4-B5 -178°; C3-O4-B5-O6 0°; O4-B5-O6-H17 180°; O4-B5-C7-C8 52° | 23.00 |
| 5 | H15-O1-N2-C3 -179°; N2-C3-O4-B5 -173°; C3-O4-B5-O6 -177°; O4-B5-O6-H17 180°; O4-B5-C7-C8 -165°; B5 on C7 equatorial; N12 on C11 equatorial | 28.68 |

O/N=C\OB(O)[C@@H]1CCC[C@@H](NO)C1

| conformer | shape | energy above the lowest (kJ/mol) |
| --- | --- | --- |
| 1 | H15-O1-N2-C3 -180°; N2-C3-O4-B5 -174°; C3-O4-B5-O6 2°; O4-B5-O6-H17 -180°; O4-B5-C7-C8 168°; B5 on C7 axial; N12 on C11 equatorial | 0.00 |
| 2 | H15-O1-N2-C3 0°; N2-C3-O4-B5 171°; C3-O4-B5-O6 -2°; O4-B5-O6-H17 -179°; O4-B5-C7-C8 148°; B5 on C7 axial; N12 on C11 equatorial | 3.82 |
| 3 | H15-O1-N2-C3 2°; N2-C3-O4-B5 143°; C3-O4-B5-O6 -9°; O4-B5-O6-H17 -5°; O4-B5-C7-C8 -30°; B5 on C7 axial; N12 on C11 equatorial | 15.59 |
| 4 | H15-O1-N2-C3 -179°; N2-C3-O4-B5 -179°; C3-O4-B5-O6 -1°; O4-B5-O6-H17 -179°; O4-B5-C7-C8 160°; B5 on C7 axial; N12 on C11 equatorial | 19.06 |
| 5 | H15-O1-N2-C3 -180°; N2-C3-O4-B5 179°; C3-O4-B5-O6 0°; O4-B5-O6-H17 180°; O4-B5-C7-C8 70° | 20.33 |

C[C@@]1(C(=O)C(F)(F)F)[C@@H](C(F)(F)F)O[C@@]2(F)CCC[C@]21NO

| conformer | shape | energy above the lowest (kJ/mol) |
| --- | --- | --- |
| 1 | C1-C2-C3-O4 -63°; C2-C3-C5-F6 154°; C2-C9-C10-F11 -171°; C19-C20-N21-O22 169°; C20-N21-O22-H34 98° | 0.00 |
| 2 | C1-C2-C3-O4 131°; C2-C3-C5-F6 89°; C2-C9-C10-F11 -170°; C19-C20-N21-O22 -52°; C20-N21-O22-H34 125° | 1.20 |
| 3 | C1-C2-C3-O4 112°; C2-C3-C5-F6 -146°; C2-C9-C10-F11 -53°; C19-C20-N21-O22 165°; C20-N21-O22-H34 98° | 2.02 |
| 4 | C1-C2-C3-O4 128°; C2-C3-C5-F6 -151°; C2-C9-C10-F11 -51°; C19-C20-N21-O22 -44°; C20-N21-O22-H34 126° | 7.17 |
| 5 | C1-C2-C3-O4 130°; C2-C3-C5-F6 -154°; C2-C9-C10-F11 70°; C19-C20-N21-O22 -49°; C20-N21-O22-H34 -68° | 11.79 |